# Calculated electron affinities of radicals (isolated molecules, 298.15 K, ±0.6 kcal/mol)

radical: anion | electron affinity (kcal/mol)
CSc1cccc(C(=O)CC[NH])c1: CSc1cccc(C(=O)CC[NH-])c1 | 34.9
CSc1cccc(C(=O)[CH]O)c1: CSc1cccc(C(=O)[CH-]O)c1 | 42.8
CS[CH]C(=O)c1ccccc1: CS[CH-]C(=O)c1ccccc1 | 46.5
CS[CH]C(=O)c1cccc(S)c1: CS[CH-]C(=O)c1cccc(S)c1 | 49.5
CSc1cccc(C(=O)[CH]F)c1: CSc1cccc(C(=O)[CH-]F)c1 | 49.8
CS[CH]C(=O)c1cccc(SC)c1: CS[CH-]C(=O)c1cccc(SC)c1 | 50.5
CSc1cccc(C(=O)[CH]CN)c1: CSc1cccc(C(=O)[CH-]CN)c1 | 53.9
CS[CH]C(=O)c1cccc(S(C)(=O)=O)c1: CS[CH-]C(=O)c1cccc(S(C)(=O)=O)c1 | 54.3
CS[CH]C(=O)c1cccc([N+](=O)[O-])c1: CS[CH-]C(=O)c1cccc([N+](=O)[O-])c1 | 55.0
[CH2]S(=O)(=O)c1cccc(C(=O)CSC)c1: [CH2-]S(=O)(=O)c1cccc(C(=O)CSC)c1 | 59.6
CSc1cccc(C(=O)C[O])c1: CSc1cccc(C(=O)C[O-])c1 | 60.8
CSCC(=O)c1cccc([S])c1: CSCC(=O)c1cccc([S-])c1 | 61.8
[CH2]S(=O)(=O)CC(=O)c1cccc(SC)c1: [CH2-]S(=O)(=O)CC(=O)c1cccc(SC)c1 | 62.1
CSc1cccc(C(=O)[CH]C(F)(F)F)c1: CSc1cccc(C(=O)[CH-]C(F)(F)F)c1 | 69.7
CSc1cccc(C(=O)[CH]C(N)=O)c1: CSc1cccc(C(=O)[CH-]C(N)=O)c1 | 70.4
CSc1cccc(C(=O)[CH]S(C)(=O)=O)c1: CSc1cccc(C(=O)[CH-]S(C)(=O)=O)c1 | 77.3
CSc1cccc(C(=O)CC([NH])=O)c1: CSc1cccc(C(=O)CC([NH-])=O)c1 | 79.6
CSc1cccc(C(=O)[CH]C(=O)O)c1: CSc1cccc(C(=O)[CH-]C(=O)O)c1 | 79.7
CSc1cccc(C(=O)CC([O])=O)c1: CSc1cccc(C(=O)CC(=O)[O-])c1 | 93.5